# Isomers (calculated, isolated molecules, 298.15 K)

## C6H8O3 (±0.19 kcal/mol)

isomer: ΔH relative to the lowest isomer listed (kcal/mol)
- CC(=O)/C=C(/O)[C@@H]1CO1: 6.1
- CC(=O)/C=C(\O)[C@@H]1CO1: 0.0

## C11H16ClF2N (±0.2 kcal/mol)

- CN[C@@H]1CC[C@@H]2[C@@H](F)[C@@H](F)C[C@@]21/C=C\Cl: 0.0
- CN[C@@H]1CC[C@@H]2[C@H](F)[C@H](F)C[C@]21/C=C/Cl: 12.2
- CN[C@@H]1CC[C@@H]2[C@H](F)[C@H](F)C[C@]21/C=C\Cl: 13.3
- CN[C@@H]1CC[C@@H]2[C@@H](F)[C@H](F)C[C@]21/C=C/Cl: 8.3

## C6H8O5S (±0.2 kcal/mol)

- CS(=O)(=O)CC(=O)/C=C(\O)C=O: 0.0
- CS(=O)(=O)CC(=O)/C=C(/O)C=O: 3.9

## C4H8N2O3 (±0.4 kcal/mol)

- O=[N+]([O-])C/C=N/CCO: 36.9
- COC/C=N/C[N+](=O)[O-]: 49.2
- COC/N=C/C[N+](=O)[O-]: 45.5
- NC(=O)CCC[N+](=O)[O-]: 0.0
- NC(=O)CCCON=O: 2.2